# Calculated reaction energies (gas phase, 298.15 K, from a machine-learned potential, ±3 kJ/mol)

| reaction | heat of reaction (kJ/mol) | ΔG (kJ/mol) |
| --- | --- | --- |
| CC(N)C(=O)OCC=O + OO -> CC(N)C(=O)OCC(=O)O + O | -369 | -364 |
| CCCC(=O)NCBr + O -> CCCC(=O)O + NCBr | 5 | 0 |
| CCC1CC(F)C(=O)O1 + ClCl -> CCC1OC(=O)C(F)C1Cl + Cl | -113 | -111 |